# Heats of reaction (calculated, isolated molecules, 298.15 K, ±4 kJ/mol)

| reaction | heat of reaction (kJ/mol) | ΔG (kJ/mol) |
| --- | --- | --- |
| COC(=O)CC=Cc1cccc(C(=O)O)c1 → COC(=O)CC=Cc1ccccc1 + O=C=O (carbon dioxide) | -16 | -62 |
| COC(=O)CC=Cc1cccc(C(=O)O)c1 + [H][H] (hydrogen) → COC(=O)CCCc1cccc(C(=O)O)c1 | -118 | -78 |
| COC(=O)CC=Cc1cccc(C(=O)O)c1 + CN (methylamine) → CNC(=O)c1cccc(C=CCC(=O)OC)c1 + O (water) | -34 | -26 |
| COC(=O)CC=Cc1cccc(C(=O)O)c1 + ClCl (chlorine) → COC(=O)CC=Cc1ccc(Cl)c(C(=O)O)c1 + Cl (hydrogen chloride) | -100 | -97 |
| COC(=O)CC=Cc1cccc(C(=O)O)c1 + BrBr (bromine) → COC(=O)CC(Br)C(Br)c1cccc(C(=O)O)c1 | -109 | -57 |
| COC(=O)CC=Cc1cccc(C(=O)O)c1 + C=CC=C (1,3-butadiene) → COC(=O)CC1CC=CCC1c1cccc(C(=O)O)c1 | -162 | -96 |
| COC(=O)CC=Cc1cccc(C(=O)O)c1 + Cl (hydrogen chloride) → COC(=O)CCC(Cl)c1cccc(C(=O)O)c1 | -58 | -10 |
| COC(=O)CC=Cc1cccc(C(=O)O)c1 + O (water) → COC(=O)CC(O)Cc1cccc(C(=O)O)c1 | -49 | 3 |